## Bond dissociation enthalpies, computed (gas phase, 298.15 K, some bonds left out, machine-learned potential, ±2 kJ/mol)

### O=[N+]([O-])N1CCN([N+](=O)[O-])CC1

bond	radicals formed	bond dissociation enthalpy (kJ/mol)
C-H	O=[N+]([O-])N1[CH]CN([N+](=O)[O-])CC1 + hydrogen atom, [H]	398
N-N	O=[N+][O-] + O=[N+]([O-])N1CC[N]CC1	194

### OCN1CCN(Br)CC1

bond	radicals formed	bond dissociation enthalpy (kJ/mol)
C-O	hydroxyl radical, [OH] + [CH2]N1CCN(Br)CC1	380
C-N	[CH2]O + BrN1CC[N]CC1	347
Br-N	OCN1CC[N]CC1 + bromine atom, [Br]	205
O-H	[O]CN1CCN(Br)CC1 + hydrogen atom, [H]	440
C-H	O[CH]N1CCN(Br)CC1 + hydrogen atom, [H]	397
C-H	OCN1[CH]CN(Br)CC1 + hydrogen atom, [H]	388

### OCN1CCN(C(F)(F)F)CC1

bond	radicals formed	bond dissociation enthalpy (kJ/mol)
C-O	hydroxyl radical, [OH] + [CH2]N1CCN(C(F)(F)F)CC1	380
C-N	[CH2]O + FC(F)(F)N1CC[N]CC1	349
C-N	OCN1CC[N]CC1 + F[C](F)F	408
C-F	OCN1CCN([C](F)F)CC1 + fluorine atom, [F]	524
O-H	[O]CN1CCN(C(F)(F)F)CC1 + hydrogen atom, [H]	440
C-H	O[CH]N1CCN(C(F)(F)F)CC1 + hydrogen atom, [H]	394
C-H	OCN1[CH]CN(C(F)(F)F)CC1 + hydrogen atom, [H]	395
C-H	OCN1C[CH]N(C(F)(F)F)CC1 + hydrogen atom, [H]	403

### OCN1CCN(C2CC2)CC1

bond	radicals formed	bond dissociation enthalpy (kJ/mol)
C-O	hydroxyl radical, [OH] + [CH2]N1CCN(C2CC2)CC1	379
C-N	[CH2]O + C1CN(C2CC2)CC[N]1	346
C-N	OCN1CC[N]CC1 + [CH]1CC1	387
O-H	[O]CN1CCN(C2CC2)CC1 + hydrogen atom, [H]	442
C-H	O[CH]N1CCN(C2CC2)CC1 + hydrogen atom, [H]	394
C-H	OCN1[CH]CN(C2CC2)CC1 + hydrogen atom, [H]	391
C-H	OCN1C[CH]N(C2CC2)CC1 + hydrogen atom, [H]	406
C-H	OCN1CCN([C]2CC2)CC1 + hydrogen atom, [H]	417
C-H	OCN1CCN(C2[CH]C2)CC1 + hydrogen atom, [H]	460

### OCN1CCN(CO)CC1

bond	radicals formed	bond dissociation enthalpy (kJ/mol)
C-O	hydroxyl radical, [OH] + [CH2]N1CCN(CO)CC1	379
C-N	[CH2]O + OCN1CC[N]CC1	347
O-H	[O]CN1CCN(CO)CC1 + hydrogen atom, [H]	440
C-H	O[CH]N1CCN(CO)CC1 + hydrogen atom, [H]	394
C-H	OCN1[CH]CN(CO)CC1 + hydrogen atom, [H]	391

### OCN1CCN(Cc2ccccc2)CC1

bond	radicals formed	bond dissociation enthalpy (kJ/mol)
C-O	hydroxyl radical, [OH] + [CH2]N1CCN(Cc2ccccc2)CC1	379
C-N	[CH2]O + c1ccc(CN2CC[N]CC2)cc1	347
C-N	OCN1CC[N]CC1 + benzyl radical, [CH2]c1ccccc1	294
C-C	[CH2]N1CCN(CO)CC1 + phenyl radical, [c]1ccccc1	401
O-H	[O]CN1CCN(Cc2ccccc2)CC1 + hydrogen atom, [H]	440
C-H	O[CH]N1CCN(Cc2ccccc2)CC1 + hydrogen atom, [H]	398
C-H	OCN1[CH]CN(Cc2ccccc2)CC1 + hydrogen atom, [H]	391
C-H	OCN1C[CH]N(Cc2ccccc2)CC1 + hydrogen atom, [H]	398
C-H	OCN1CCN([CH]c2ccccc2)CC1 + hydrogen atom, [H]	355
C-H	OCN1CCN(Cc2[c]cccc2)CC1 + hydrogen atom, [H]	471
C-H	OCN1CCN(Cc2c[c]ccc2)CC1 + hydrogen atom, [H]	471
C-H	OCN1CCN(Cc2cc[c]cc2)CC1 + hydrogen atom, [H]	472